Isomers, computed (gas phase, 298.15 K)

C23H32O (±1.4 kJ/mol)

isomer: relative enthalpy (kJ/mol)
C[C@H]([C@H]1CC[C@H]2CC[C@H]3CCOC[C@H]3[C@H]2C1)[C@@H]1Cc2ccccc21: 44.2
C[C@H]([C@H]1CC[C@@H]2CC[C@@H]3CCOC[C@H]3[C@H]2C1)[C@H]1Cc2ccccc21: 28.4
C[C@H]([C@H]1CC[C@H]2CC[C@@H]3CCOC[C@@H]3[C@H]2C1)[C@H]1Cc2ccccc21: 23.9
C[C@H]([C@H]1CC[C@H]2CC[C@@H]3CCOC[C@H]3[C@H]2C1)[C@@H]1Cc2ccccc21: 0.0

C13H18N2O2 (±3 kJ/mol)

C=CCCNC(=O)[C@H](N)c1ccc(OC)cc1: 0.0
CC(=O)ON1CCN(Cc2ccccc2)CC1: 82.1
CC(C)(NC(=O)c1ccccc1)[C@H]1CCNO1: 41.7

C13H21N5 (±3 kJ/mol)

c1cc(CN[C@H]2CC[C@@H]3NCCC[C@H]3C2)nnn1: 161.7
C(=C/[C@H]1CC[C@H]2CCC[C@H]2N1)/CCc1nn[nH]n1: 131.4
Cc1cc(N(C)[C@H]2CN[C@@H]3CCCN[C@@H]32)ncn1: 0.0